Calculated enthalpies of isomers (gas phase, 298.15 K, from a machine-learned potential, ±1.4 kJ/mol)

C11H12N4OS2

isomer: ΔH relative to the lowest isomer listed (kJ/mol)
- CSc1cnc(/C(CO)=N/c2ncsn2)cc1C: 4
- CSc1cnc(/C(CO)=N\c2ncsn2)cc1C: 0

C4H7FN2

- [N-]=[N+]=CCCCF: 147
- FCC1=NNCC1: 85
- C[C@@](N)(C#N)CF: 0

C7H11NO2S

- C#CN1CC[C@@H](S(C)(=O)=O)C1: 309
- C#C[C@@H]1CCN(S(C)(=O)=O)C1: 270
- CC(=O)N[C@@H]1CC[C@H](S)C1=O: 17
- CS[C@@H]1CC[C@@H](C(N)=O)C1=O: 0